Bond lengths and angles of CC(C)(C)[C@H](C=O)Cc1ccccc1 (calculated, isolated molecules, atoms numbered as in the SMILES, hydrogens last):

bond	length (Å)
C1-C2	1.527
C2-C3	1.531
C2-C4	1.528
C2-C5	1.557
C5-C6	1.513
C6=O7	1.209
C5-C8	1.533
C8-C9	1.506
C9:C10	1.394
C10:C11	1.392
C11:C12	1.390
C12:C13	1.391
C13:C14	1.389
C14:C9	1.396
C1-H15	1.091
C1-H16	1.090
C1-H17	1.089
C3-H18	1.092
C3-H19	1.090
C3-H20	1.090
C4-H21	1.091
C4-H22	1.089
C4-H23	1.091
C5-H24	1.096
C6-H25	1.103
C8-H26	1.090
C8-H27	1.089
C10-H28	1.082
C11-H29	1.081
C12-H30	1.081
C13-H31	1.081
C14-H32	1.084

angle	value (degrees)
C1-C2-C3	109.1
C1-C2-C4	109.7
C1-C2-C5	110.9
C3-C2-C4	108.0
C3-C2-C5	109.7
C4-C2-C5	109.3
C2-C5-C6	109.8
C2-C5-C8	114.4
C6-C5-C8	110.3
C5-C6-O7	124.1
C5-C8-C9	111.7
C8-C9-C10	121.3
C8-C9-C14	120.1
C10-C9-C14	118.6